Conformers (computed, gas phase, atoms numbered as in the SMILES, hydrogens last, machine-learned potential, ±0.4 kJ/mol)

CC[C@H]1CC[C@H]1S(C)(=O)=O

conformer	shape	ΔE (kJ/mol)
1	C1-C2-C3-C4 177°; C5-C6-S7-C8 -72°	0.00
2	C1-C2-C3-C4 76°; C5-C6-S7-C8 -77°	1.79
3	C1-C2-C3-C4 75°; C5-C6-S7-C8 173°	4.51
4	C1-C2-C3-C4 170°; C5-C6-S7-C8 176°	4.97
5	C1-C2-C3-C4 175°; C5-C6-S7-C8 47°	9.38

N#C[C@H]1CC[C@H]2C[C@H](CCO)CCC[C@H]21

conformer	shape	ΔE (kJ/mol)
1	C7-C8-C9-C10 57°; C8-C9-C10-O11 56°; C9-C10-O11-H29 61°	0.00
2	C7-C8-C9-C10 59°; C8-C9-C10-O11 179°; C9-C10-O11-H29 -60°	0.10
3	C7-C8-C9-C10 56°; C8-C9-C10-O11 61°; C9-C10-O11-H29 -67°	0.85
4	C7-C8-C9-C10 170°; C8-C9-C10-O11 -58°; C9-C10-O11-H29 -180°	0.92
5	C7-C8-C9-C10 170°; C8-C9-C10-O11 -60°; C9-C10-O11-H29 68°	2.27

C=C[C@H]1C[C@@H](C(=O)O)CO1

conformer	shape	ΔE (kJ/mol)
1	C1-C2-C3-C4 117°; C4-C5-C6-O7 86°; C5-C6-O8-H18 177°	0.00
2	C1-C2-C3-C4 120°; C4-C5-C6-O7 17°; C5-C6-O8-H18 -177°	0.08
3	C1-C2-C3-C4 -114°; C4-C5-C6-O7 139°; C5-C6-O8-H18 -178°	0.62
4	C1-C2-C3-C4 -117°; C4-C5-C6-O7 32°; C5-C6-O8-H18 -178°	1.25
5	C1-C2-C3-C4 -115°; C4-C5-C6-O7 87°; C5-C6-O8-H18 177°	1.46

O=C(O)[C@H](O)NCc1ccccc1

conformer	shape	ΔE (kJ/mol)
1	O1-C2-O3-H14 172°; O1-C2-C4-O5 -20°; C2-C4-O5-H16 15°; C2-C4-N6-C7 -169°; C4-N6-C7-C8 69°; hydrogen bond O3-H···N6 2.07 Å; hydrogen bond O5-H···O1 2.10 Å	0.00
2	O1-C2-O3-H14 170°; O1-C2-C4-O5 -20°; C2-C4-O5-H16 14°; C2-C4-N6-C7 82°; C4-N6-C7-C8 -76°; hydrogen bond O3-H···N6 2.13 Å; hydrogen bond O5-H···O1 2.07 Å	2.63
3	O1-C2-O3-H14 1°; O1-C2-C4-O5 33°; C2-C4-O5-H16 -32°; C2-C4-N6-C7 -176°; C4-N6-C7-C8 69°; hydrogen bond O5-H···O1 2.21 Å	5.56
4	O1-C2-O3-H14 5°; O1-C2-C4-O5 10°; C2-C4-O5-H16 -10°; C2-C4-N6-C7 69°; C4-N6-C7-C8 -82°; hydrogen bond O5-H···O1 2.04 Å	7.79

CN(C)c1ncnc2nn(C(=O)c3cccc(C(C)(C)C)c3)nc12

conformer	shape	ΔE (kJ/mol)
1	C1-N2-C4-N5 169°; N9-N10-C11-O12 -157°; N10-C11-C13-C14 -155°; C16-C17-C18-C19 -121°	0.00
2	C1-N2-C4-N5 -4°; N9-N10-C11-O12 -156°; N10-C11-C13-C14 -157°; C16-C17-C18-C19 -2°	0.23
3	C1-N2-C4-N5 -3°; N9-N10-C11-O12 -154°; N10-C11-C13-C14 -157°; C16-C17-C18-C19 -180°	0.52
4	C1-N2-C4-N5 170°; N9-N10-C11-O12 156°; N10-C11-C13-C14 -28°; C16-C17-C18-C19 180°	1.63

N#Cc1ccc(Oc2noc(CN)n2)c(CCO)n1

conformer	shape	ΔE (kJ/mol)
1	C5-C6-O7-C8 -106°; C6-O7-C8-N9 -176°; O10-C11-C12-N13 82°; C11-C12-N13-H24 54°; C6-C15-C16-C17 -124°; hydrogen bond N13-H···O18 2.26 Å; hydrogen bond O18-H···N14 2.10 Å	0.00
2	C5-C6-O7-C8 -105°; C6-O7-C8-N9 5°; O10-C11-C12-N13 173°; C11-C12-N13-H24 -59°; C6-C15-C16-C17 163°; hydrogen bond O18-H···N19 2.16 Å	1.47
3	C5-C6-O7-C8 -80°; C6-O7-C8-N9 2°; O10-C11-C12-N13 173°; C11-C12-N13-H24 -60°; C6-C15-C16-C17 -100°; hydrogen bond O18-H···N9 2.30 Å	1.58
4	C5-C6-O7-C8 -100°; C6-O7-C8-N9 4°; O10-C11-C12-N13 179°; C11-C12-N13-H24 -60°; C6-C15-C16-C17 -178°; hydrogen bond O18-H···N19 2.21 Å	2.06
5	C5-C6-O7-C8 31°; C6-O7-C8-N9 -142°; O10-C11-C12-N13 172°; C11-C12-N13-H24 56°; C6-C15-C16-C17 170°; hydrogen bond O18-H···N19 2.18 Å	5.76